**Isomers of C6H11NO (calculated, gas phase, 298.15 K, ±0.18 kcal/mol)**

isomer: relative enthalpy (kcal/mol)
NC[C@H]1O[C@@H]1C1CC1: 0.0
NC[C@H]1O[C@H]1C1CC1: 1.7